## Computed enthalpies of homolysis of COc1ccc(P(C)C)[nH]1 (isolated molecules, 298.15 K, from a machine-learned potential, ±2 kJ/mol)

bond	radicals formed	enthalpy of homolysis (kJ/mol)
C-H	COc1[c]cc(P(C)C)[nH]1 + hydrogen atom, [H]	499.3
C-H	COc1c[c]c(P(C)C)[nH]1 + hydrogen atom, [H]	495.6
C-O	methoxy radical, C[O] + CP(C)c1cc[c][nH]1	447.7
C-H	[CH2]Oc1ccc(P(C)C)[nH]1 + hydrogen atom, [H]	411.5
C-H	[CH2]P(C)c1ccc(OC)[nH]1 + hydrogen atom, [H]	403.0
C-P	COc1cc[c][nH]1 + C[P]C	398.5
N-H	COC1=CC=C(P(C)C)[N]1 + hydrogen atom, [H]	332.9
C-P	COc1ccc([P]C)[nH]1 + methyl radical, [CH3]	282.8
C-O	methyl radical, [CH3] + CP(C)c1ccc([O])[nH]1	194.7